**Bonds broken and formed (computed, isolated molecules, 298.15 K, bond dissociation enthalpies in kJ/mol, from a machine-learned potential, ±2 kJ/mol)**

Fc1cncs1 + F (hydrogen fluoride) → FF (fluorine) + c1cscn1
Broken: F-C in Fc1cncs1 514.9, F-H in F (hydrogen fluoride) 570.3
Formed: F-F in FF (fluorine) 160.4, C-H in c1cscn1 497.3
ΔH = 1085.2 - 657.7 = 427.5 kJ/mol

CN(CCCl)N=O + CCl (chloromethane) → CCCN(C)N=O + ClCl (chlorine)
Broken: C-Cl in CN(CCCl)N=O 355.0, C-Cl in CCl (chloromethane) 349.7
Formed: C-C in CCCN(C)N=O 379.0, Cl-Cl in ClCl (chlorine) 242.0
ΔH = 704.7 - 621.0 = 83.7 kJ/mol

CP(C)N1CC1CF + Cl (hydrogen chloride) → FCCl + CP(C)N1CC1
Broken: C-C in CP(C)N1CC1CF 404.9, Cl-H in Cl (hydrogen chloride) 431.1
Formed: C-Cl in FCCl 355.1, C-H in CP(C)N1CC1 432.0
ΔH = 836.0 - 787.1 = 48.9 kJ/mol

O=C=CC=CB(O)O + [H][H] (hydrogen) → C=C=O (ketene) + C=CB(O)O
Broken: C-C in O=C=CC=CB(O)O 446.1, H-H in [H][H] (hydrogen) 435.4
Formed: C-H in C=C=O (ketene) 443.3, C-H in C=CB(O)O 451.8
ΔH = 881.5 - 895.1 = -13.6 kJ/mol

COCC(O)(C#N)C=O + C (methane) → CC (ethane) + N#CC(O)(C=O)CO
Broken: C-O in COCC(O)(C#N)C=O 356.1, C-H in C (methane) 438.0
Formed: C-C in CC (ethane) 376.5, O-H in N#CC(O)(C=O)CO 454.3
ΔH = 794.1 - 830.8 = -36.7 kJ/mol